# Calculated conformers (isolated molecules, atoms numbered as in the SMILES, hydrogens last, ±0.004 eV)

## CCOc1c(C)cccc1/C=C(/C)[C@H]1CCCCCN1

conformer	shape	energy above the lowest (eV)
1	C1-C2-O3-C4 -177°; C2-O3-C4-C5 -103°; C9-C10-C11-C12 -119°; C11-C12-C14-C15 123°	0.000
2	C1-C2-O3-C4 178°; C2-O3-C4-C5 101°; C9-C10-C11-C12 -52°; C11-C12-C14-C15 117°	0.074
3	C1-C2-O3-C4 -180°; C2-O3-C4-C5 -101°; C9-C10-C11-C12 55°; C11-C12-C14-C15 104°	0.108
4	C1-C2-O3-C4 178°; C2-O3-C4-C5 -99°; C9-C10-C11-C12 -120°; C11-C12-C14-C15 118°	0.146
5	C1-C2-O3-C4 -178°; C2-O3-C4-C5 -97°; C9-C10-C11-C12 -80°; C11-C12-C14-C15 118°	0.241

## CCOc1c(C)cccc1/C=C(\C)[C@H]1CCCCCN1

conformer	shape	energy above the lowest (eV)
1	C1-C2-O3-C4 -173°; C2-O3-C4-C5 -101°; C9-C10-C11-C12 46°; C11-C12-C14-C15 127°	0.000
2	C1-C2-O3-C4 -169°; C2-O3-C4-C5 -107°; C9-C10-C11-C12 -121°; C11-C12-C14-C15 -118°	0.073
3	C1-C2-O3-C4 -69°; C2-O3-C4-C5 -78°; C9-C10-C11-C12 53°; C11-C12-C14-C15 122°	0.073
4	C1-C2-O3-C4 178°; C2-O3-C4-C5 89°; C9-C10-C11-C12 41°; C11-C12-C14-C15 -104°	0.104
5	C1-C2-O3-C4 -175°; C2-O3-C4-C5 -101°; C9-C10-C11-C12 46°; C11-C12-C14-C15 122°	0.116

## CSc1ncccc1CO

conformer	shape	energy above the lowest (eV)
1	C1-S2-C3-N4 4°; C7-C8-C9-O10 -105°; C8-C9-O10-H19 -64°	0.000
2	C1-S2-C3-N4 1°; C7-C8-C9-O10 0°; C8-C9-O10-H19 179°	0.016
3	C1-S2-C3-N4 -2°; C7-C8-C9-O10 9°; C8-C9-O10-H19 72°	0.022

## CN(C)[SiH2]OC[C@H]1CO1

conformer	shape	energy above the lowest (eV)
1	C1-N2-Si4-O5 -65°; N2-Si4-O5-C6 -63°; Si4-O5-C6-C7 100°; O5-C6-C7-C8 -153°	0.000
2	C1-N2-Si4-O5 -107°; N2-Si4-O5-C6 58°; Si4-O5-C6-C7 -107°; O5-C6-C7-C8 98°	0.058
3	C1-N2-Si4-O5 -69°; N2-Si4-O5-C6 156°; Si4-O5-C6-C7 77°; O5-C6-C7-C8 -143°	0.067
4	C1-N2-Si4-O5 74°; N2-Si4-O5-C6 61°; Si4-O5-C6-C7 174°; O5-C6-C7-C8 95°	0.072
5	C1-N2-Si4-O5 -77°; N2-Si4-O5-C6 -64°; Si4-O5-C6-C7 -163°; O5-C6-C7-C8 97°	0.075

## CC(C)C/N=C/[S@](C)=O

conformer	shape	energy above the lowest (eV)
1	C1-C2-C4-N5 174°; C2-C4-N5-C6 121°; N5-C6-S7-C8 -50°	0.000
2	C1-C2-C4-N5 176°; C2-C4-N5-C6 -123°; N5-C6-S7-C8 -45°	0.013
3	C1-C2-C4-N5 -61°; C2-C4-N5-C6 -120°; N5-C6-S7-C8 -39°	0.014
4	C1-C2-C4-N5 61°; C2-C4-N5-C6 -124°; N5-C6-S7-C8 -57°	0.015
5	C1-C2-C4-N5 63°; C2-C4-N5-C6 -120°; N5-C6-S7-C8 -41°	0.017

## CC(C)C/N=C\[S@](C)=O

conformer	shape	energy above the lowest (eV)
1	C1-C2-C4-N5 -174°; C2-C4-N5-C6 -135°; N5-C6-S7-C8 -85°	0.000
2	C1-C2-C4-N5 -172°; C2-C4-N5-C6 -127°; N5-C6-S7-C8 -88°	0.001
3	C1-C2-C4-N5 63°; C2-C4-N5-C6 -139°; N5-C6-S7-C8 -84°	0.020
4	C1-C2-C4-N5 63°; C2-C4-N5-C6 -129°; N5-C6-S7-C8 -89°	0.022
5	C1-C2-C4-N5 -175°; C2-C4-N5-C6 117°; N5-C6-S7-C8 -86°	0.025